Geometry and vibrations, calculated (isolated molecules, Å, at the energy minimum)

**C[C@@H]1CCc2nc(N)ncc2[C@H]1[C@@H](CC(F)F)c1cncs1, C15H18F2N4S**

Vibrational wavenumbers, cm⁻¹: 22, 36, 46, 50, 59, 72, 98, 107, 159, 174, 182, 200, 210, 238, 245, 269, 292, 314, 350, 391, 393, 445, 456, 467, 472, 482, 507, 514, 536, 568, 593, 611, 625, 629, 662, 686, 736, 761, 768, 788, 809, 818, 844, 878, 886, 893, 918, 946, 963, 984, 989, 1013, 1035, 1050, 1058, 1087, 1103, 1118, 1128, 1141, 1148, 1157, 1163, 1192, 1209, 1222, 1242, 1247, 1258, 1276, 1281, 1324, 1332, 1336, 1345, 1358, 1370, 1383, 1389, 1392, 1401, 1409, 1419, 1437, 1442, 1468, 1472, 1483, 1494, 1500, 1511, 1513, 1553, 1602, 1628, 1650, 3015, 3035, 3039, 3043, 3053, 3063, 3067, 3082, 3096, 3108, 3108, 3117, 3125, 3155, 3210, 3233, 3611, 3743
Zero-point energy: 8.764 eV
Entropy at 298.15 K (vibrations below 60 cm^-1 counted as 60): 610.9 J/(mol K)
Rotational constants (GHz): 0.354, 0.216, 0.160

40
C[C@@H]1CCc2nc(N)ncc2[C@H]1[C@@H](CC(F)F)c1cncs1
C 1.271 -0.454 0.057
H -0.550 3.234 -1.129
N -2.991 -0.787 -1.254
C -3.194 0.440 -1.757
H 3.658 -1.968 -0.300
C 2.559 -0.484 0.886
C -1.151 0.176 -0.047
H 0.310 -4.400 -2.761
C -1.973 -0.890 -0.409
F 3.949 -0.121 -0.967
H 0.678 3.398 1.183
H -1.526 3.288 0.311
C 0.036 0.019 0.874
H -1.802 -1.877 0.009
N -4.246 0.579 -2.615
N 0.562 -4.091 -0.698
H -4.602 -0.265 -3.021
C 1.000 -1.808 -0.543
H 1.183 1.234 2.229
C 0.839 -3.006 0.096
C 0.513 -3.724 -1.946
H 1.421 0.250 -0.763
N -2.503 1.543 -1.466
H 2.446 -1.141 1.751
C 0.271 1.329 1.640
H -4.259 1.412 -3.173
H 2.809 0.512 1.250
H -0.941 0.794 3.353
H -0.187 -0.771 1.600
C -0.868 1.598 2.620
H 1.318 2.272 0.010
C 3.746 -0.957 0.091
H -1.831 1.672 2.116
H 0.907 -3.148 1.164
C 0.453 2.476 0.645
H -0.695 2.530 3.158
F 4.864 -0.898 0.862
C -1.489 1.408 -0.606
S 0.801 -2.054 -2.229
C -0.788 2.682 -0.221

**C[C@@H]1CCc2nnccc2O[C@@H]1Br, C9H11BrN2O**

Vibrational wavenumbers, cm⁻¹: 59, 61, 138, 171, 205, 228, 247, 280, 301, 343, 383, 437, 465, 487, 525, 577, 604, 630, 729, 736, 792, 816, 859, 885, 925, 949, 969, 985, 1039, 1067, 1069, 1086, 1123, 1124, 1155, 1196, 1210, 1214, 1254, 1283, 1298, 1323, 1361, 1367, 1392, 1413, 1416, 1424, 1479, 1482, 1492, 1503, 1510, 1595, 1630, 3005, 3028, 3040, 3043, 3088, 3116, 3117, 3128, 3132, 3197, 3221
Zero-point energy: 5.232 eV
Entropy at 298.15 K (vibrations below 60 cm^-1 counted as 60): 443.4 J/(mol K)
Rotational constants (GHz): 0.980, 0.508, 0.399

24
C[C@@H]1CCc2nnccc2O[C@@H]1Br
H -3.033 -1.194 1.813
N 2.441 0.320 -1.495
H 0.458 -1.800 0.498
H -0.656 -2.563 -0.619
C 1.461 2.480 -0.117
C -0.289 -1.596 -0.273
C 0.647 1.401 -0.357
C -1.137 0.493 0.956
O -0.656 1.464 0.065
N 3.246 1.351 -1.251
H -0.422 -0.571 -2.157
H 1.097 3.337 0.429
C -2.211 -1.732 1.341
H 3.471 3.204 -0.431
H -2.624 -2.603 0.834
C 0.358 -0.878 -1.454
C 2.766 2.400 -0.592
H -2.161 -0.596 -0.472
C -1.470 -0.856 0.339
Br 0.080 0.314 2.496
H -1.539 -2.078 2.124
H 1.030 -1.551 -1.983
C 1.172 0.321 -1.079
H -2.031 0.934 1.387

**C[C@@H]1CCc2nnccc2O[C@H]1Br, C9H11BrN2O**

Vibrational wavenumbers, cm⁻¹: 51, 75, 128, 166, 196, 216, 245, 292, 311, 341, 366, 380, 436, 477, 530, 569, 614, 632, 743, 758, 802, 834, 866, 898, 905, 944, 968, 986, 1033, 1054, 1064, 1100, 1110, 1120, 1166, 1185, 1205, 1219, 1264, 1278, 1300, 1321, 1339, 1364, 1384, 1404, 1418, 1423, 1475, 1480, 1490, 1504, 1511, 1596, 1631, 3022, 3037, 3039, 3045, 3066, 3080, 3111, 3116, 3147, 3195, 3217
Zero-point energy: 5.223 eV
Entropy at 298.15 K (vibrations below 60 cm^-1 counted as 60): 446.1 J/(mol K)
Rotational constants (GHz): 1.115, 0.382, 0.299

24
C[C@@H]1CCc2nnccc2O[C@H]1Br
C 1.469 -0.584 0.156
H -1.258 1.161 0.847
O 0.835 -0.828 -1.032
N 1.337 -0.389 2.530
N 2.651 -0.173 2.596
C 3.367 -0.179 1.477
H -1.051 -0.853 2.392
C -1.456 0.037 -0.984
H 0.382 1.179 -1.160
H -2.470 0.963 -2.675
H -2.589 0.027 0.812
H -1.770 -0.966 -1.286
C -2.385 1.079 -1.598
C 0.746 -0.598 1.355
H 3.429 -0.380 -0.687
H -3.378 0.990 -1.161
H 4.426 -0.005 1.610
C -1.538 0.147 0.545
C -0.726 -0.866 1.354
Br 0.104 0.191 -3.405
C 2.825 -0.382 0.208
H -2.019 2.086 -1.392
H -0.904 -1.869 0.958
C -0.025 0.212 -1.461

**C[C@@H]1CCc2nnoc2[C@@]1(Cl)N(C)C, C9H14ClN3O**

Vibrational wavenumbers, cm⁻¹: 34, 79, 107, 158, 188, 198, 200, 210, 240, 243, 283, 312, 338, 364, 388, 402, 445, 462, 526, 555, 601, 626, 677, 706, 720, 791, 848, 888, 908, 957, 992, 1005, 1012, 1058, 1074, 1099, 1117, 1137, 1149, 1181, 1207, 1215, 1240, 1257, 1281, 1314, 1323, 1360, 1371, 1381, 1421, 1425, 1445, 1448, 1478, 1486, 1497, 1501, 1506, 1508, 1515, 1518, 1526, 1663, 3007, 3011, 3045, 3048, 3058, 3095, 3098, 3110, 3111, 3113, 3119, 3150, 3153, 3158
Zero-point energy: 6.288 eV
Entropy at 298.15 K (vibrations below 60 cm^-1 counted as 60): 474.8 J/(mol K)
Rotational constants (GHz): 0.834, 0.613, 0.525

28
C[C@@H]1CCc2nnoc2[C@@]1(Cl)N(C)C
C 0.076 0.865 2.320
N -0.976 0.037 -1.266
H 1.677 -2.600 0.911
H 1.152 0.990 2.200
O 2.072 1.064 -1.224
C -0.199 0.635 -0.233
H -1.155 -0.202 -3.317
H 0.491 0.108 -2.772
H -2.785 -0.255 -0.219
C 1.416 -1.574 1.170
C -0.551 0.374 -2.620
C -2.419 0.199 -1.134
H 1.864 -1.368 2.144
H -0.497 -1.847 2.137
C 1.259 0.367 -0.434
N 3.254 -0.514 -0.281
H -2.718 1.252 -1.156
C 1.957 -0.623 0.167
H -2.888 -0.316 -1.968
N 3.362 0.443 -1.087
Cl -0.421 2.486 -0.212
H -0.558 -1.930 0.379
C -0.541 0.074 1.170
H -0.677 1.440 -2.837
H -0.099 0.327 3.252
H -1.621 0.119 1.285
C -0.109 -1.403 1.220
H -0.367 1.852 2.406